Electron affinities of radicals, calculated (isolated molecules, 298.15 K, ±2 kJ/mol)

radical: anion | electron affinity (kJ/mol)
CSC1=CC=C(Cc2conn2)[N]1: CSc1ccc(Cc2conn2)[n-]1 | 245.1